Computed electron affinities of radicals (isolated molecules, 298.15 K, ±0.03 eV)

radical: anion | electron affinity (eV)
[C]#Cc1ccc(Br)c(OC)c1: [C-]#Cc1ccc(Br)c(OC)c1 | 3.361
[C]#Cc1ccc(C#C)c(C(F)(F)F)c1: [C-]#Cc1ccc(C#C)c(C(F)(F)F)c1 | 3.662
[C]#Cc1ccc(C#C)cc1C(F)(F)F: [C-]#Cc1ccc(C#C)cc1C(F)(F)F | 3.663
[C]#Cc1ccc(C(=O)OC)c(C(=O)O)c1: [C-]#Cc1ccc(C(=O)OC)c(C(=O)O)c1 | 3.627
C#Cc1ccc(C(=O)OC)c(C([O])=O)c1: C#Cc1ccc(C(=O)OC)c(C(=O)[O-])c1 | 3.992
[C]#Cc1ccc(C(C)C)cc1SC: [C-]#Cc1ccc(C(C)C)cc1SC | 3.266